**Computed bonds broken and formed (gas phase, 298.15 K, bond dissociation enthalpies in kcal/mol, from a machine-learned potential, ±0.5 kcal/mol)**

C=CCSCN(C)C + C (methane) → C=C(C)CSCN(C)C + [H][H] (hydrogen): ΔH 8.7 kcal/mol
  broken: C-H in C=CCSCN(C)C 109.1, C-H in C (methane) 104.7
  formed: C-C in C=C(C)CSCN(C)C 101.0, H-H in [H][H] (hydrogen) 104.1